**Isomers (computed, isolated molecules, 298.15 K)**

C10H19O2P (±1 kJ/mol):

isomer                            ΔH relative to the lowest isomer listed (kJ/mol)
CP(C)C(=O)/C=C\[C@@H](O)C(C)(C)C  2
CP(C)C(=O)/C=C/[C@@H](O)C(C)(C)C  0

C17H19N3O2S (±1.4 kJ/mol):

isomer                                                    ΔH relative to the lowest isomer listed (kJ/mol)
C#C[C@@H](O[C@@H]1CSC[C@@H]1[C@@H](O)c1ccc(C)cc1)n1cncn1  10
C#C[C@@H](O[C@@H]1CSC[C@H]1[C@@H](O)c1ccc(C)cc1)n1cncn1   9
C#C[C@@H](O[C@@H]1CSC[C@H]1[C@H](O)c1ccc(C)cc1)n1cncn1    4
C#C[C@@H](O[C@H]1CSC[C@@H]1[C@@H](O)c1ccc(C)cc1)n1cncn1   0

C18H35N3O (±4 kJ/mol):

isomer                                                              ΔH relative to the lowest isomer listed (kJ/mol)
CON[C@@H]1CN[C@@H]2CCC[C@@H](NCC3CCCC3)CC[C@H]2C1                   161
C[C@@H]([C@H]1CCC[C@@]2(C(C)(C)C)N[C@@H](NO)C[C@@H]12)[C@@H]1CCCN1  89
CN(C)[C@@H]1O[C@@H]2CNC[C@H]2C[C@H]1C(C)(C)NCC1CCCC1                41
O[C@@H](CN[C@@H]1CCCCNCC1)C[C@@H]1CC[C@H]2CCC[C@@H]2N1              0

C8H12O2 (±0.8 kJ/mol):

isomer                       ΔH relative to the lowest isomer listed (kJ/mol)
C[C@@H]1COC(=O)[C@@H]1C1CC1  4
C[C@@H]1COC(=O)[C@H]1C1CC1   0

C12H9ClO2S (±3 kJ/mol):

isomer                         ΔH relative to the lowest isomer listed (kJ/mol)
C=C(C(=O)OC)c1csc2cccc(Cl)c12  13
CC(=O)Oc1ccc(-c2ccc(Cl)cc2)s1  0

C7H14BN4O4P (±1.1 kJ/mol):

isomer                               ΔH relative to the lowest isomer listed (kJ/mol)
CP(C)c1onnc1N[C@@H]1NCO[C@@H]1B(O)O  1
CP(C)c1onnc1N[C@@H]1NCO[C@H]1B(O)O   0